Bond lengths and angles (computed, isolated molecules, atoms numbered as in the SMILES, hydrogens last)

FC(F)(F)O[C@H]1CC[C@@H](Cc2nnno2)CC1:

bond	length (Å)
F1-C2	1.321
C2-F3	1.341
C2-F4	1.341
C2-O5	1.332
O5-C6	1.457
C6-C7	1.518
C7-C8	1.525
C8-C9	1.527
C9-C10	1.532
C10-C11	1.482
C11:N12	1.298
N12:N13	1.380
N13:N14	1.246
N14:O15	1.427
C9-C16	1.526
C16-C17	1.525
C17-C6	1.517
O15:C11	1.327
C6-H18	1.089
C7-H19	1.089
C7-H20	1.093
C8-H21	1.093
C8-H22	1.091
C9-H23	1.096
C10-H24	1.091
C10-H25	1.089
C16-H26	1.093
C16-H27	1.091
C17-H28	1.089
C17-H29	1.093

angle	value (degrees)
F1-C2-F3	108.2
F1-C2-F4	108.1
F1-C2-O5	108.6
F3-C2-F4	106.2
F3-C2-O5	112.9
F4-C2-O5	112.7
C2-O5-C6	115.6
O5-C6-C7	108.9
O5-C6-C17	106.6
C7-C6-C17	111.8
C6-C7-C8	111.7
C7-C8-C9	111.5
C8-C9-C10	111.3
C8-C9-C16	110.3

FC(F)(F)O[C@H]1CC[C@H](Cc2nnno2)CC1:

bond	length (Å)
F1-C2	1.320
C2-F3	1.342
C2-F4	1.341
C2-O5	1.332
O5-C6	1.450
C6-C7	1.515
C7-C8	1.525
C8-C9	1.526
C9-C10	1.532
C10-C11	1.482
C11:N12	1.298
N12:N13	1.380
N13:N14	1.246
N14:O15	1.429
C9-C16	1.527
C16-C17	1.525
C17-C6	1.514
O15:C11	1.326
C6-H18	1.092
C7-H19	1.093
C7-H20	1.089
C8-H21	1.095
C8-H22	1.091
C9-H23	1.095
C10-H24	1.089
C10-H25	1.091
C16-H26	1.095
C16-H27	1.091
C17-H28	1.093
C17-H29	1.089

angle	value (degrees)
F1-C2-F3	108.2
F1-C2-F4	108.2
F1-C2-O5	108.7
F3-C2-F4	106.1
F3-C2-O5	112.8
F4-C2-O5	112.7
C2-O5-C6	115.5
O5-C6-C7	108.9
O5-C6-C17	107.6
C7-C6-C17	111.7
C6-C7-C8	110.3
C7-C8-C9	111.5
C8-C9-C10	109.8
C8-C9-C16	110.3